Calculated forces (±0.009 eV/Å), one bond to hydrogen stretched or pressed. Atoms in the order of the SMILES, hydrogens last

molecule                 bond    relaxed length (Å)  length (Å)  force on H, away from its neighbour (eV/Å)  energy above the relaxed shape (eV)
CC(=O)OC[C@H](Cl)C(=O)O  C1–H13  1.09                1.19        -2.68                                       0.16